Isomers of C16H18O4, computed (isolated molecules, 298.15 K, from a machine-learned potential, ±0.3 kcal/mol)

isomer	ΔH relative to the lowest isomer listed (kcal/mol)
C#C[C@H]1Cc2cc(C(=O)OC)ccc2C[C@H](OCO)C1	0.6
C#C[C@H]1Cc2cc(C(=O)OC)ccc2C[C@@H](OCO)C1	0.0